Heats of reaction, calculated (isolated molecules, 298.15 K, machine-learned potential, ±3 kJ/mol)

| reaction | reaction enthalpy (kJ/mol) | Gibbs energy of reaction (kJ/mol) | log10 K |
| --- | --- | --- | --- |
| CSC1COOO1 + ClCl → CSC1OOOC1Cl + Cl | -127 | -125 | 21.8 |
| CSC1COOO1 + ClCl → CSC1(Cl)COOO1 + Cl | -121 | -118 | 20.6 |
| CSC1COOO1 + OO → CS(=O)C1COOO1 + O | -209 | -204 | 35.7 |
| C[Si](C)(C)C1COOO1 + ClCl → C[Si](C)(C)C1OOOC1Cl + Cl | -135 | -131 | 22.9 |
| C[Si](C)(C)C1COOO1 + ClCl → C[Si](C)(CCl)C1COOO1 + Cl | -103 | -100 | 17.5 |
| Cc1ccc(C2COOO2)cc1 + ClCl → Cc1ccc(C2COOO2)c(Cl)c1 + Cl | -122 | -119 | 20.8 |
| Cc1ccc(C2COOO2)cc1 + O[N+](=O)[O-] → Cc1ccc(C2COOO2)c([N+](=O)[O-])c1 + O | -121 | -112 | 19.6 |
| Cc1ccc(C2COOO2)cc1 + O[N+](=O)[O-] → Cc1ccc(C2COOO2)cc1[N+](=O)[O-] + O | -117 | -107 | 18.8 |
| Cc1ccc(C2COOO2)cc1 + ClCl → Cc1ccc(C2OOOC2Cl)cc1 + Cl | -131 | -128 | 22.4 |